**Enthalpies of homolysis, computed (gas phase, 298.15 K, ±0.6 kcal/mol)**

CC(C)(C)c1cccc(CCN)c1

bond: radicals formed | enthalpy of homolysis (kcal/mol)
C-C: methyl radical, [CH3] + C[C](C)c1cccc(CCN)c1 | 76.0
C-C: tert-butyl radical, C[C](C)C + NCCc1c[c]ccc1 | 98.3
C-C: CC(C)(C)c1c[c]ccc1 + [CH2]CN | 103.8
C-C: [CH2]c1cccc(C(C)(C)C)c1 + [CH2]N | 71.1
C-N: [CH2]Cc1cccc(C(C)(C)C)c1 + amino radical, [NH2] | 86.9
C-H: [CH2]C(C)(C)c1cccc(CCN)c1 + hydrogen atom, [H] | 102.2
C-H: CC(C)(C)c1[c]ccc(CCN)c1 + hydrogen atom, [H] | 111.5
C-H: CC(C)(C)c1c[c]cc(CCN)c1 + hydrogen atom, [H] | 112.1
C-H: CC(C)(C)c1cc[c]c(CCN)c1 + hydrogen atom, [H] | 112.7
C-H: CC(C)(C)c1cccc([CH]CN)c1 + hydrogen atom, [H] | 89.6
C-H: CC(C)(C)c1cccc(C[CH]N)c1 + hydrogen atom, [H] | 92.1
N-H: CC(C)(C)c1cccc(CC[NH])c1 + hydrogen atom, [H] | 100.6
C-H: CC(C)(C)c1[c]c(CCN)ccc1 + hydrogen atom, [H] | 111.5

CC(C)(C)c1cccc(CCO)c1

C-C: methyl radical, [CH3] + C[C](C)c1cccc(CCO)c1 | 76.0
C-C: tert-butyl radical, C[C](C)C + OCCc1c[c]ccc1 | 98.4
C-C: CC(C)(C)c1c[c]ccc1 + [CH2]CO | 104.1
C-C: [CH2]c1cccc(C(C)(C)C)c1 + [CH2]O | 75.8
C-O: [CH2]Cc1cccc(C(C)(C)C)c1 + hydroxyl radical, [OH] | 95.9
C-H: [CH2]C(C)(C)c1cccc(CCO)c1 + hydrogen atom, [H] | 102.1
C-H: CC(C)(C)c1[c]ccc(CCO)c1 + hydrogen atom, [H] | 111.6
C-H: CC(C)(C)c1c[c]cc(CCO)c1 + hydrogen atom, [H] | 112.3
C-H: CC(C)(C)c1cc[c]c(CCO)c1 + hydrogen atom, [H] | 112.9
C-H: CC(C)(C)c1cccc([CH]CO)c1 + hydrogen atom, [H] | 90.6
C-H: CC(C)(C)c1cccc(C[CH]O)c1 + hydrogen atom, [H] | 95.4
O-H: CC(C)(C)c1cccc(CC[O])c1 + hydrogen atom, [H] | 106.0
C-H: CC(C)(C)c1[c]c(CCO)ccc1 + hydrogen atom, [H] | 111.2